# Calculated bond dissociation enthalpy by substituent (isolated molecules, 298.15 K, ±0.02 eV)

{"substituent": "acetamido", "molecule": "CC(=O)NCCC=O", "product": "[CH2]NC(C)=O + [CH2]C=O", "bond_dissociation_enthalpy_ev": 3.413}
{"substituent": "acetoxy", "molecule": "CC(=O)OCCC=O", "product": "[CH2]OC(C)=O + [CH2]C=O", "bond_dissociation_enthalpy_ev": 3.554}
{"substituent": "4-methoxyphenyl", "molecule": "COc1ccc(CCC=O)cc1", "product": "[CH2]c1ccc(OC)cc1 + [CH2]C=O", "bond_dissociation_enthalpy_ev": 3.052}
{"substituent": "2-oxopropyl", "molecule": "CC(=O)CCCC=O", "product": "[CH2]CC(C)=O + [CH2]C=O", "bond_dissociation_enthalpy_ev": 3.629}
{"substituent": "4-nitrophenyl", "molecule": "O=CCCc1ccc([N+](=O)[O-])cc1", "product": "[CH2]C=O + [CH2]c1ccc([N+](=O)[O-])cc1", "bond_dissociation_enthalpy_ev": 3.051}
{"substituent": "ethyl", "molecule": "CCCCC=O", "product": "[CH2]CC + [CH2]C=O", "bond_dissociation_enthalpy_ev": 3.581}
{"substituent": "cyano", "molecule": "N#CCCC=O", "product": "[CH2]C#N + [CH2]C=O", "bond_dissociation_enthalpy_ev": 3.299}
{"substituent": "2-hydroxyethyl", "molecule": "O=CCCCCO", "product": "[CH2]C=O + [CH2]CCO", "bond_dissociation_enthalpy_ev": 3.592}
{"substituent": "4-pyridyl", "molecule": "O=CCCc1ccncc1", "product": "[CH2]C=O + [CH2]c1ccncc1", "bond_dissociation_enthalpy_ev": 3.106}
{"substituent": "methyl", "molecule": "CCCC=O", "product": "[CH2]C + [CH2]C=O", "bond_dissociation_enthalpy_ev": 3.566}
{"substituent": "difluoromethyl", "molecule": "O=CCCC(F)F", "product": "[CH2]C=O + [CH2]C(F)F", "bond_dissociation_enthalpy_ev": 3.718}
{"substituent": "allyl", "molecule": "C=CCCCC=O", "product": "[CH2]CC=C + [CH2]C=O", "bond_dissociation_enthalpy_ev": 3.611}

{"substituent": "H", "molecule": "CC(=O)C(C)(N)O", "product": "C[C](N)C(C)=O + [OH]", "bond_dissociation_enthalpy_ev": 3.455}
{"substituent": "4-methoxyphenyl", "molecule": "COc1ccc(CC(N)(O)C(C)=O)cc1", "product": "COc1ccc(C[C](N)C(C)=O)cc1 + [OH]", "bond_dissociation_enthalpy_ev": 3.451}
{"substituent": "4-fluorophenyl", "molecule": "CC(=O)C(N)(O)Cc1ccc(F)cc1", "product": "CC(=O)[C](N)Cc1ccc(F)cc1 + [OH]", "bond_dissociation_enthalpy_ev": 3.469}
{"substituent": "4-pyridyl", "molecule": "CC(=O)C(N)(O)Cc1ccncc1", "product": "CC(=O)[C](N)Cc1ccncc1 + [OH]", "bond_dissociation_enthalpy_ev": 3.471}
{"substituent": "cyanomethyl", "molecule": "CC(=O)C(N)(O)CCC#N", "product": "CC(=O)[C](N)CCC#N + [OH]", "bond_dissociation_enthalpy_ev": 3.462}
{"substituent": "4-cyanophenyl", "molecule": "CC(=O)C(N)(O)Cc1ccc(C#N)cc1", "product": "CC(=O)[C](N)Cc1ccc(C#N)cc1 + [OH]", "bond_dissociation_enthalpy_ev": 3.480}

{"substituent": "methoxy", "molecule": "COc1ccc2ccc(OC(C)=O)nc2c1", "product": "COc1ccc2[c]cc(OC(C)=O)nc2c1 + [H]", "bond_dissociation_enthalpy_ev": 4.902}
{"substituent": "isopropyl", "molecule": "CC(=O)Oc1ccc2ccc(C(C)C)cc2n1", "product": "CC(=O)Oc1c[c]c2ccc(C(C)C)cc2n1 + [H]", "bond_dissociation_enthalpy_ev": 4.901}
{"substituent": "aminomethyl", "molecule": "CC(=O)Oc1ccc2ccc(CN)cc2n1", "product": "CC(=O)Oc1c[c]c2ccc(CN)cc2n1 + [H]", "bond_dissociation_enthalpy_ev": 4.902}
{"substituent": "methoxycarbonyl", "molecule": "COC(=O)c1ccc2ccc(OC(C)=O)nc2c1", "product": "COC(=O)c1ccc2[c]cc(OC(C)=O)nc2c1 + [H]", "bond_dissociation_enthalpy_ev": 4.913}
{"substituent": "methylsulfonyl", "molecule": "CC(=O)Oc1ccc2ccc(S(C)(=O)=O)cc2n1", "product": "CC(=O)Oc1c[c]c2ccc(S(C)(=O)=O)cc2n1 + [H]", "bond_dissociation_enthalpy_ev": 4.920}
{"substituent": "acetoxy", "molecule": "CC(=O)Oc1ccc2ccc(OC(C)=O)nc2c1", "product": "CC(=O)Oc1ccc2[c]cc(OC(C)=O)nc2c1 + [H]", "bond_dissociation_enthalpy_ev": 4.910}
{"substituent": "nitro", "molecule": "CC(=O)Oc1ccc2ccc([N+](=O)[O-])cc2n1", "product": "CC(=O)Oc1c[c]c2ccc([N+](=O)[O-])cc2n1 + [H]", "bond_dissociation_enthalpy_ev": 4.924}
{"substituent": "carbamoyl", "molecule": "CC(=O)Oc1ccc2ccc(C(N)=O)cc2n1", "product": "CC(=O)Oc1c[c]c2ccc(C(N)=O)cc2n1 + [H]", "bond_dissociation_enthalpy_ev": 4.915}
{"substituent": "dimethylamino", "molecule": "CC(=O)Oc1ccc2ccc(N(C)C)cc2n1", "product": "CC(=O)Oc1c[c]c2ccc(N(C)C)cc2n1 + [H]", "bond_dissociation_enthalpy_ev": 4.894}
{"substituent": "vinyl", "molecule": "C=Cc1ccc2ccc(OC(C)=O)nc2c1", "product": "C=Cc1ccc2[c]cc(OC(C)=O)nc2c1 + [H]", "bond_dissociation_enthalpy_ev": 4.906}
{"substituent": "acetamido", "molecule": "CC(=O)Nc1ccc2ccc(OC(C)=O)nc2c1", "product": "CC(=O)Nc1ccc2[c]cc(OC(C)=O)nc2c1 + [H]", "bond_dissociation_enthalpy_ev": 4.908}
{"substituent": "carboxy", "molecule": "CC(=O)Oc1ccc2ccc(C(=O)O)cc2n1", "product": "CC(=O)Oc1c[c]c2ccc(C(=O)O)cc2n1 + [H]", "bond_dissociation_enthalpy_ev": 4.915}